Computed geometry and vibrations of CS(=O)(=O)[C@@H]1CN([N+](=O)[O-])CCO1, C5H10N2O5S (gas phase, Å, at the energy minimum):

Vibrational wavenumbers, cm⁻¹: 43, 66, 98, 116, 128, 187, 216, 241, 261, 273, 324, 342, 374, 381, 485, 505, 539, 552, 599, 692, 779, 788, 829, 856, 897, 936, 974, 981, 1003, 1013, 1094, 1108, 1141, 1164, 1188, 1228, 1250, 1273, 1302, 1322, 1343, 1350, 1359, 1384, 1390, 1411, 1428, 1457, 1464, 1496, 1502, 1513, 1628, 3020, 3021, 3032, 3039, 3066, 3138, 3158, 3168, 3169, 3188
Zero-point energy: 110.5 kcal/mol
Entropy at 298.15 K (vibrations below 60 cm^-1 counted as 60): 464.7 J/(mol K)
Rotational constants (GHz): 1.467, 0.437, 0.367

23
CS(=O)(=O)[C@@H]1CN([N+](=O)[O-])CCO1 C5H10N2O5S
C 3.1926 -0.1320 0.9498
H 4.2254 -0.0628 0.6157
H 3.0400 -1.0427 1.5220
C 0.5493 -0.3624 0.0950
H -1.9370 1.7266 -0.0628
O 2.3498 1.0446 -1.2084
C -0.9897 0.6205 1.5247
O 0.3358 0.6779 1.0119
C -0.3984 -0.3038 -1.0921
C -2.0135 0.7464 0.4178
S 2.2336 -0.2067 -0.5252
H 0.4852 -1.3410 0.5848
O -3.8653 -0.0844 -1.2180
H -0.2526 -1.1694 -1.7288
O -2.4244 -1.0008 -2.5602
H 2.9050 0.7512 1.5105
O 2.5101 -1.4359 -1.2076
H -3.0138 0.6216 0.8181
N -1.7518 -0.3197 -0.5446
H -1.0833 1.4490 2.2209
H -0.2133 0.6093 -1.6655
H -1.1363 -0.3225 2.0604
N -2.7478 -0.4632 -1.5185